Isomers of C8H10O4, calculated (isolated molecules, 298.15 K, from a machine-learned potential, ±0.9 kJ/mol)

isomer,relative enthalpy (kJ/mol)
C=C[C@@H](CC(=O)O)O/C=C/C=O,0.0
C=C[C@@H](CC(=O)O)O/C=C\C=O,8.9